Distorted molecules: computed positions (Å), displacements from the relaxed shape (Å), forces (eV/Å, ±0.009) and work on the way back, half of force times distance (eV); atoms in the order of the SMILES, hydrogens last

# C[S@@](=O)CC#CC(C)(C)C

{"atoms": ["C", "S", "O", "C", "C", "C", "C", "C", "C", "C", "H", "H", "H", "H", "H", "H", "H", "H", "H", "H", "H", "H", "H", "H"],
 "positions": [[-2.617, -2.067, 0.153], [-3.421, -0.631, 0.43], [-4.75, -0.998, 1.136], [-1.972, 0.0, 1.545], [-0.767, 0.244, 1.102], [0.065, 0.562, 0.488], [1.264, 0.816, -0.416], [1.427, -0.338, -1.42], [2.705, 0.596, 0.567], [1.257, 2.143, -1.017], [-1.456, -1.903, -0.756], [-2.513, -2.827, 0.926], [-3.012, -2.704, -0.62], [-2.484, 0.945, 2.006], [-1.994, -0.809, 2.418], [2.627, -0.156, -2.147], [0.806, -0.178, -2.24], [1.54, -1.204, -1.181], [3.644, 0.766, 0.185], [2.571, 1.216, 1.374], [2.667, -0.533, 1.0], [1.382, 2.86, -0.195], [2.316, 2.517, -1.454], [0.419, 2.066, -1.814]],
 "displacements": [[-0.061, 0.074, 0.143], [-0.059, -0.049, 0.04], [-0.193, -0.087, -0.062], [0.133, 0.004, -0.039], [0.065, -0.011, 0.164], [-0.13, 0.115, 0.158], [-0.19, 0.127, -0.026], [-0.17, 0.01, 0.088], [0.079, 0.032, -0.019], [-0.169, 0.047, -0.024], [0.114, 0.046, -0.348], [-0.018, -0.105, -0.002], [0.174, -0.054, 0.095], [0.052, 0.046, -0.009], [0.05, -0.041, 0.057], [0.104, 0.016, -0.09], [0.042, 0.103, -0.033], [-0.086, 0.153, -0.082], [0.082, 0.014, 0.125], [0.039, -0.07, -0.022], [0.003, -0.098, -0.018], [0.067, 0.012, 0.019], [-0.042, 0.232, 0.073], [-0.179, -0.135, -0.121]],
 "forces": [[4.167, -3.397, -4.16], [-1.977, 1.629, 0.405], [2.991, 0.772, -0.499], [-8.247, -1.421, 6.644], [-9.428, -3.791, 6.599], [16.522, 5.265, -11.544], [3.359, -3.654, 2.952], [3.19, 11.217, -4.845], [-4.537, -3.757, 0.031], [2.066, 1.695, -1.879], [-2.794, 0.025, 3.336], [0.681, 0.755, 0.731], [-1.337, 0.291, -0.494], [0.922, -1.545, -0.642], [-0.069, 1.567, -1.565], [-3.218, -0.222, 2.339], [-1.599, -0.209, -1.3], [0.72, -9.85, 3.497], [1.721, 0.407, -1.78], [-0.302, 1.491, 2.135], [0.041, 2.608, -1.109], [-1.917, 0.373, -0.21], [-2.212, -1.775, -0.08], [1.254, 1.525, 1.439]],
 "work": [[0.55], [-0.027], [0.307], [0.681], [-0.256], [1.683], [0.59], [0.428], [0.24], [0.112], [0.739], [0.046], [0.148], [0.009], [0.078], [0.274], [0.023], [0.928], [0.038], [0.082], [0.118], [0.064], [0.162], [0.302]]}

Sum of the work: 7.320 eV. Energy above the relaxed shape: 8.023 eV

# FC(F)/C=C/C=C\C=C\[C@@H]1CO1

{"atoms": ["F", "C", "F", "C", "C", "C", "C", "C", "C", "C", "C", "O", "H", "H", "H", "H", "H", "H", "H", "H", "H", "H"],
 "positions": [[-4.615, 1.344, 1.749], [-3.66, 1.562, 0.608], [-4.095, 2.738, -0.119], [-2.323, 1.889, 1.04], [-1.26, 1.241, 0.737], [-0.025, 1.454, 1.249], [1.138, 0.692, 1.009], [1.115, -0.614, 0.021], [2.298, -1.038, -0.196], [2.367, -2.414, -0.98], [2.078, -2.239, -2.346], [1.201, -2.875, -1.596], [-3.673, 0.857, 0.142], [-2.143, 2.775, 1.754], [-1.691, 0.329, 0.069], [0.206, 2.357, 1.951], [2.061, 0.897, 1.25], [0.371, -0.908, -0.206], [3.279, -0.89, 0.325], [3.02, -3.267, -0.511], [2.058, -1.23, -2.855], [2.577, -3.213, -3.085]],
 "displacements": [[-0.06, -0.079, 0.076], [0.054, -0.074, -0.014], [0.129, 0.04, -0.057], [0.024, -0.054, -0.067], [0.033, 0.055, -0.039], [-0.079, -0.004, 0.015], [-0.009, -0.03, 0.068], [-0.064, -0.143, -0.101], [-0.013, 0.113, -0.079], [0.002, -0.049, -0.025], [-0.057, 0.07, 0.059], [0.068, -0.066, -0.077], [0.084, 0.094, 0.169], [0.108, -0.037, 0.008], [-0.237, 0.002, -0.065], [0.03, 0.028, 0.085], [-0.036, -0.144, -0.103], [0.108, -0.062, 0.11], [0.032, -0.069, 0.007], [0.026, -0.099, 0.077], [0.15, 0.118, -0.004], [-0.011, -0.161, -0.036]],
 "forces": [[2.275, 0.736, -2.777], [-1.594, 16.037, 10.468], [-0.078, -2.455, 1.191], [-1.423, 4.569, 3.982], [-2.916, -5.204, -3.529], [7.361, 0.598, 1.995], [-7.83, -2.537, -3.893], [14.381, 12.27, 9.214], [3.379, -5.927, -0.836], [2.541, 0.525, 3.418], [5.083, -2.739, -7.09], [-4.262, 0.013, 2.44], [-1.248, -14.186, -9.931], [-0.97, -1.19, -1.158], [2.492, 1.46, 1.197], [-1.031, -1.52, -1.374], [4.452, 1.498, 1.898], [-16.581, -6.929, -5.657], [-1.246, 0.852, -0.586], [-1.058, 1.87, -1.188], [-0.822, -1.195, 0.797], [-0.907, 3.453, 1.422]],
 "work": [[0.203], [0.71], [0.088], [0.274], [0.122], [0.277], [0.059], [1.803], [0.324], [0.053], [0.45], [0.239], [1.558], [0.035], [0.333], [0.095], [0.286], [0.992], [0.051], [0.152], [0.134], [0.299]]}

Sum of the work: 8.536 eV. Energy above the relaxed shape: 7.918 eV